**Bond lengths and angles of C[S@@](=O)[C@H]1CC[C@H](c2ccc(Cl)cc2)C1, computed (isolated molecules, atoms numbered as in the SMILES, hydrogens last)**

bond      length (Å)
C1-S2     1.795
S2=O3     1.486
S2-C4     1.815
C4-C5     1.544
C5-C6     1.526
C6-C7     1.531
C7-C8     1.503
C8:C9     1.393
C9:C10    1.391
C10:C11   1.386
C11-Cl12  1.733
C11:C13   1.389
C13:C14   1.388
C7-C15    1.536
C15-C4    1.541
C14:C8    1.397
C1-H16    1.088
C1-H17    1.087
C1-H18    1.089
C4-H19    1.091
C5-H20    1.088
C5-H21    1.093
C6-H22    1.089
C6-H23    1.093
C7-H24    1.093
C9-H25    1.082
C10-H26   1.080
C13-H27   1.080
C14-H28   1.083
C15-H29   1.089
C15-H30   1.091

angle      value (degrees)
C1-S2-O3   106.5
C1-S2-C4   97.8
O3-S2-C4   106.4
S2-C4-C5   108.5
S2-C4-C15  112.2
C5-C4-C15  106.2
C4-C5-C6   104.5
C5-C6-C7   102.7
C6-C7-C8   115.4
C6-C7-C15  102.7
C8-C7-C15  114.5
C7-C8-C9   120.5
C7-C8-C14  121.3
C9-C8-C14  118.1